## Reaction thermochemistry (computed, isolated molecules, 298.15 K, from a machine-learned potential, ±2 kJ/mol)

{"reaction": "C=CCCC(F)CN + [H][H] = CCCCC(F)CN", "type": "hydrogenation of the C=C bond", "delta_h_kj_per_mol": -123, "delta_g_kj_per_mol": -87}
{"reaction": "C=CCCC(F)CN + ClCl = C=CCCC(F)C(N)Cl + Cl", "type": "chlorination of a saturated carbon", "delta_h_kj_per_mol": -141, "delta_g_kj_per_mol": -138}
{"reaction": "CC#CC(C)CN + ClCl = CC#CC(C)(Cl)CN + Cl", "type": "chlorination of a saturated carbon", "delta_h_kj_per_mol": -130, "delta_g_kj_per_mol": -127}
{"reaction": "CC#CC(C)CN + C = C#CC + CC(C)CN", "type": "exchange of groups with methane", "delta_h_kj_per_mol": 28, "delta_g_kj_per_mol": 28}
{"reaction": "CC#CCC(Br)CN + C = CC#CCC(C)Br + CN", "type": "exchange of groups with methane", "delta_h_kj_per_mol": 22, "delta_g_kj_per_mol": 13}
{"reaction": "CC#CCC(Br)CN + ClCl = NCC(Br)CC#CCCl + Cl", "type": "chlorination of a saturated carbon", "delta_h_kj_per_mol": -100, "delta_g_kj_per_mol": -96}
{"reaction": "CC(=O)C(C)CN + ClCl = CC(=O)C(CN)CCl + Cl", "type": "chlorination of a saturated carbon", "delta_h_kj_per_mol": -116, "delta_g_kj_per_mol": -112}
{"reaction": "CC(=O)C(C)CN + NO = CC(=NO)C(C)CN + O", "type": "oxime formation", "delta_h_kj_per_mol": -42, "delta_g_kj_per_mol": -34}
{"reaction": "CC(=O)NC(C)CN + C = CCN + CCNC(C)=O", "type": "exchange of groups with methane", "delta_h_kj_per_mol": 31, "delta_g_kj_per_mol": 19}
{"reaction": "CC(=O)NC(C)CN + ClCl = CC(=O)NC(CN)CCl + Cl", "type": "chlorination of a saturated carbon", "delta_h_kj_per_mol": -121, "delta_g_kj_per_mol": -119}
{"reaction": "CC(=O)OCC(C)CN + C = CC + CC(=O)OCCCN", "type": "exchange of groups with methane", "delta_h_kj_per_mol": 23, "delta_g_kj_per_mol": 16}
{"reaction": "CC(=O)OCC(C)CN + ClCl = CC(CN)COC(=O)CCl + Cl", "type": "chlorination of a saturated carbon", "delta_h_kj_per_mol": -91, "delta_g_kj_per_mol": -90}
{"reaction": "CC(C)C(C)CN + C = CC(C)C + CCCN", "type": "exchange of groups with methane", "delta_h_kj_per_mol": 9, "delta_g_kj_per_mol": 2}
{"reaction": "CC(C)C(C)CN + ClCl = CC(C)C(C)C(N)Cl + Cl", "type": "chlorination of a saturated carbon", "delta_h_kj_per_mol": -153, "delta_g_kj_per_mol": -149}
{"reaction": "CC(C)C(CN)CCN + ClCl = CC(C)C(CN)CC(N)Cl + Cl", "type": "chlorination of a saturated carbon", "delta_h_kj_per_mol": -154, "delta_g_kj_per_mol": -150}
{"reaction": "CC(C)C(CN)CCN + ClCl = CC(C)C(CCN)C(N)Cl + Cl", "type": "chlorination of a saturated carbon", "delta_h_kj_per_mol": -155, "delta_g_kj_per_mol": -147}
{"reaction": "CC(C)CC(Br)CN + ClCl = CC(C)C(Cl)C(Br)CN + Cl", "type": "chlorination of a saturated carbon", "delta_h_kj_per_mol": -125, "delta_g_kj_per_mol": -121}
{"reaction": "CC(C)CC(Br)CN + N = CC(C)CC(N)CN + Br", "type": "exchange of bromine for amino", "delta_h_kj_per_mol": 27, "delta_g_kj_per_mol": 28}
{"reaction": "CC(C)CCCN + ClCl = CC(C)CC(Cl)CN + Cl", "type": "chlorination of a saturated carbon", "delta_h_kj_per_mol": -139, "delta_g_kj_per_mol": -134}
{"reaction": "CC(C)CCCN + C = CC(C)C + CCCN", "type": "exchange of groups with methane", "delta_h_kj_per_mol": 9, "delta_g_kj_per_mol": 4}
{"reaction": "CC(CN)B(O)O + ClCl = CC(B(O)O)C(N)Cl + Cl", "type": "chlorination of a saturated carbon", "delta_h_kj_per_mol": -135, "delta_g_kj_per_mol": -134}
{"reaction": "CC(CN)B(O)O + C = CC(C)B(O)O + CN", "type": "exchange of groups with methane", "delta_h_kj_per_mol": 44, "delta_g_kj_per_mol": 32}
{"reaction": "CC(CN)C(C)(C)C + ClCl = CC(C(N)Cl)C(C)(C)C + Cl", "type": "chlorination of a saturated carbon", "delta_h_kj_per_mol": -149, "delta_g_kj_per_mol": -145}
{"reaction": "CC(CN)C(C)(C)C + ClCl = CC(C)(C)C(C)(Cl)CN + Cl", "type": "chlorination of a saturated carbon", "delta_h_kj_per_mol": -137, "delta_g_kj_per_mol": -133}